**Calculated conformers (isolated molecules, atoms numbered as in the SMILES, hydrogens last, machine-learned potential, ±0.4 kJ/mol)**

CC(C)(CCCO)N1CCOC1

{"conformer": "1", "shape": "C1-C2-C4-C5 168°; C2-C4-C5-C6 70°; C4-C5-C6-O7 -77°; C5-C6-O7-H25 59°; C1-C2-N8-C9 -64°; hydrogen bond O7-H···N8 1.83 Å", "delta_e_kj_per_mol": 0.00}
{"conformer": "2", "shape": "C1-C2-C4-C5 -83°; C2-C4-C5-C6 54°; C4-C5-C6-O7 -80°; C5-C6-O7-H25 23°; C1-C2-N8-C9 -179°; hydrogen bond O7-H···N8 1.87 Å", "delta_e_kj_per_mol": 10.83}
{"conformer": "3", "shape": "C1-C2-C4-C5 -66°; C2-C4-C5-C6 -177°; C4-C5-C6-O7 64°; C5-C6-O7-H25 -179°; C1-C2-N8-C9 179°", "delta_e_kj_per_mol": 12.03}
{"conformer": "4", "shape": "C1-C2-C4-C5 61°; C2-C4-C5-C6 175°; C4-C5-C6-O7 62°; C5-C6-O7-H25 179°; C1-C2-N8-C9 178°", "delta_e_kj_per_mol": 13.00}
{"conformer": "5", "shape": "C1-C2-C4-C5 -64°; C2-C4-C5-C6 -179°; C4-C5-C6-O7 64°; C5-C6-O7-H25 -71°; C1-C2-N8-C9 -179°", "delta_e_kj_per_mol": 14.66}

CC(C)(CCCc1ccc2cncc(O)c2c1)c1ccnnn1

{"conformer": "1", "shape": "C1-C2-C4-C5 -174°; C2-C4-C5-C6 169°; C4-C5-C6-C7 -59°; C5-C6-C7-C8 135°; C13-C14-O15-H40 -131°; hydrogen bond O15-H···N22 1.93 Å", "delta_e_kj_per_mol": 0.00}
{"conformer": "2", "shape": "C1-C2-C4-C5 -175°; C2-C4-C5-C6 -160°; C4-C5-C6-C7 62°; C5-C6-C7-C8 -128°; C13-C14-O15-H40 45°", "delta_e_kj_per_mol": 8.95}
{"conformer": "3", "shape": "C1-C2-C4-C5 -56°; C2-C4-C5-C6 -147°; C4-C5-C6-C7 68°; C5-C6-C7-C8 69°; C13-C14-O15-H40 -1°", "delta_e_kj_per_mol": 10.87}
{"conformer": "4", "shape": "C1-C2-C4-C5 -56°; C2-C4-C5-C6 -141°; C4-C5-C6-C7 70°; C5-C6-C7-C8 71°; C13-C14-O15-H40 167°", "delta_e_kj_per_mol": 11.53}
{"conformer": "5", "shape": "C1-C2-C4-C5 -180°; C2-C4-C5-C6 178°; C4-C5-C6-C7 62°; C5-C6-C7-C8 -145°; C13-C14-O15-H40 0°", "delta_e_kj_per_mol": 20.30}

CC(C)(CCCc1cccnn1)c1ccccc1

{"conformer": "1", "shape": "C1-C2-C4-C5 47°; C2-C4-C5-C6 56°; C4-C5-C6-C7 59°; C5-C6-C7-C8 -159°; C1-C2-C13-C14 179°", "delta_e_kj_per_mol": 0.00}
{"conformer": "2", "shape": "C1-C2-C4-C5 64°; C2-C4-C5-C6 176°; C4-C5-C6-C7 62°; C5-C6-C7-C8 -111°; C1-C2-C13-C14 -1°", "delta_e_kj_per_mol": 2.00}
{"conformer": "3", "shape": "C1-C2-C4-C5 178°; C2-C4-C5-C6 -176°; C4-C5-C6-C7 -62°; C5-C6-C7-C8 -69°; C1-C2-C13-C14 -60°", "delta_e_kj_per_mol": 2.23}
{"conformer": "4", "shape": "C1-C2-C4-C5 66°; C2-C4-C5-C6 176°; C4-C5-C6-C7 -64°; C5-C6-C7-C8 104°; C1-C2-C13-C14 4°", "delta_e_kj_per_mol": 2.69}
{"conformer": "5", "shape": "C1-C2-C4-C5 179°; C2-C4-C5-C6 -178°; C4-C5-C6-C7 180°; C5-C6-C7-C8 79°; C1-C2-C13-C14 118°", "delta_e_kj_per_mol": 3.62}